Enthalpies of homolysis (computed, isolated molecules, 298.15 K, ±1.9 kJ/mol):

C=CCCCC(Br)S(C)(=O)=O:

bond: radicals formed; enthalpy of homolysis (kJ/mol)
- C-C: vinyl radical, [CH]=C + [CH2]CCC(Br)S(C)(=O)=O; 417.7
- C-C: allyl radical, [CH2]C=C + [CH2]CC(Br)S(C)(=O)=O; 314.8
- C-C: [CH2]CC=C + [CH2]C(Br)S(C)(=O)=O; 373.3
- C-C: [CH2]CCC=C + CS(=O)(=O)[CH]Br; 379.2
- C-Br: C=CCCC[CH]S(C)(=O)=O + bromine atom, [Br]; 281.7
- C-S: C=CCCC[CH]Br + C[S](=O)=O; 280.4
- C-S: C=CCCCC(Br)[S](=O)=O + methyl radical, [CH3]; 303.6
- C-H: [CH]=CCCCC(Br)S(C)(=O)=O + hydrogen atom, [H]; 465.5
- C-H: C=[C]CCCC(Br)S(C)(=O)=O + hydrogen atom, [H]; 452.3
- C-H: C=C[CH]CCC(Br)S(C)(=O)=O + hydrogen atom, [H]; 358.8
- C-H: C=CC[CH]CC(Br)S(C)(=O)=O + hydrogen atom, [H]; 414.8
- C-H: C=CCC[CH]C(Br)S(C)(=O)=O + hydrogen atom, [H]; 405.7
- C-H: C=CCCC[C](Br)S(C)(=O)=O + hydrogen atom, [H]; 403.6
- C-H: [CH2]S(=O)(=O)C(Br)CCCC=C + hydrogen atom, [H]; 436.2

CC#CC(Br)CC:

- C-C: methyl radical, [CH3] + [C]#CC(Br)CC; 529.2
- C-C: [C]#CC + CC[CH]Br; 507.9
- C-Br: CC#C[CH]CC + bromine atom, [Br]; 244.9
- C-C: CC#C[CH]Br + ethyl radical, [CH2]C; 327.3
- C-C: [CH2]C(Br)C#CC + methyl radical, [CH3]; 370.5
- C-H: [CH2]C#CC(Br)CC + hydrogen atom, [H]; 379.3
- C-H: CC#C[C](Br)CC + hydrogen atom, [H]; 363.9
- C-H: CC#CC(Br)[CH]C + hydrogen atom, [H]; 401.6
- C-H: [CH2]CC(Br)C#CC + hydrogen atom, [H]; 425.9

CC#CC(Br)CCN:

- C-C: methyl radical, [CH3] + [C]#CC(Br)CCN; 528.2
- C-C: [C]#CC + NCC[CH]Br; 508.1
- C-Br: CC#C[CH]CCN + bromine atom, [Br]; 243.7
- C-C: CC#C[CH]Br + [CH2]CN; 333.0
- C-C: [CH2]C(Br)C#CC + [CH2]N; 342.0
- C-N: [CH2]CC(Br)C#CC + amino radical, [NH2]; 362.0
- C-H: [CH2]C#CC(Br)CCN + hydrogen atom, [H]; 378.9
- C-H: CC#C[C](Br)CCN + hydrogen atom, [H]; 363.7
- C-H: CC#CC(Br)[CH]CN + hydrogen atom, [H]; 410.0
- C-H: CC#CC(Br)C[CH]N + hydrogen atom, [H]; 384.7
- N-H: CC#CC(Br)CC[NH] + hydrogen atom, [H]; 416.3